# Electron affinities of radicals (calculated, isolated molecules, 298.15 K, machine-learned potential, ±2 kJ/mol)

radical	anion	electron affinity (kJ/mol)
CC1CC(=O)N(C[NH])C1	CC1CC(=O)N(C[NH-])C1	135
CC(C)N1CC[CH]C1=O	CC(C)N1CC[CH-]C1=O	136
CC1CC(=O)N([O])C1	CC1CC(=O)N([O-])C1	153
CC1[CH]C(=O)N(CN)C1	CC1[CH-]C(=O)N(CN)C1	162
CC1[CH]C(=O)N(O)C1	CC1[CH-]C(=O)N(O)C1	191
CC1[CH]C(=O)N(C#N)C1	CC1[CH-]C(=O)N(C#N)C1	229